**Conformers (calculated, gas phase, atoms numbered as in the SMILES, hydrogens last, ±0.1 kcal/mol)**

OCC[C@H]1S[C@H](F)OC[C@H]1O

conformer: shape, relative energy (kcal/mol)
1: H12-O1-C2-C3 71°; O1-C2-C3-C4 -78°; C2-C3-C4-S5 -65°; C9-C10-O11-H22 65°; C3 on C4 equatorial; F7 on C6 axial; O11 on C10 axial; hydrogen bond O1-H···O11 1.87 Å, 0.00
2: H12-O1-C2-C3 -175°; O1-C2-C3-C4 -54°; C2-C3-C4-S5 -176°; C9-C10-O11-H22 66°; C3 on C4 equatorial; F7 on C6 axial; O11 on C10 axial, 0.65
3: H12-O1-C2-C3 -173°; O1-C2-C3-C4 61°; C2-C3-C4-S5 67°; C9-C10-O11-H22 66°; C3 on C4 equatorial; F7 on C6 axial; O11 on C10 axial, 0.75
4: H12-O1-C2-C3 -21°; O1-C2-C3-C4 82°; C2-C3-C4-S5 -170°; C9-C10-O11-H22 70°; C3 on C4 equatorial; F7 on C6 axial; O11 on C10 axial; hydrogen bond O1-H···O11 1.97 Å, 0.84
5: H12-O1-C2-C3 175°; O1-C2-C3-C4 173°; C2-C3-C4-S5 63°; C9-C10-O11-H22 66°; C3 on C4 equatorial; F7 on C6 axial; O11 on C10 axial, 2.07

OCC[C@H]1S[C@H](F)OC[C@@H]1O

1: H12-O1-C2-C3 65°; O1-C2-C3-C4 -83°; C2-C3-C4-S5 55°; C9-C10-O11-H22 -63°; C3 on C4 axial; F7 on C6 equatorial; O11 on C10 axial, 0.00
2: H12-O1-C2-C3 -76°; O1-C2-C3-C4 72°; C2-C3-C4-S5 172°; C9-C10-O11-H22 -58°; hydrogen bond O1-H···O11 1.92 Å, 0.13
3: H12-O1-C2-C3 175°; O1-C2-C3-C4 75°; C2-C3-C4-S5 167°; C9-C10-O11-H22 173°; hydrogen bond O11-H···O1 1.83 Å, 0.15
4: H12-O1-C2-C3 178°; O1-C2-C3-C4 77°; C2-C3-C4-S5 173°; C9-C10-O11-H22 -65°, 0.38
5: H12-O1-C2-C3 68°; O1-C2-C3-C4 71°; C2-C3-C4-S5 170°; C9-C10-O11-H22 172°; hydrogen bond O11-H···O1 1.84 Å, 0.46